## Geometry (computed, gas phase, Å, at the energy minimum)

31
C11H18OS
H -0.438 4.073 -0.411
C -2.110 4.205 -1.814
C -1.451 3.079 -2.639
H 2.743 -3.110 -0.059
C 0.012 -2.771 0.334
H 1.158 -2.608 3.250
O 2.346 -3.583 1.846
C -0.033 1.482 -1.140
C -0.014 0.174 -0.864
S 1.469 -0.757 -0.827
H -1.969 -3.390 0.706
H 2.906 -2.295 3.369
H 3.239 -1.872 1.111
H -2.021 2.615 -3.441
H 0.199 -3.532 -0.416
H 0.907 2.012 -1.263
C 1.142 -1.840 0.609
H -2.154 1.651 -1.151
H -0.480 3.390 -3.025
H -3.190 4.076 -1.764
H -1.371 -1.943 1.691
H -0.932 -0.387 -0.729
H -1.961 3.614 0.377
H -1.887 5.233 -2.086
C 2.150 -3.052 3.138
C -1.275 2.275 -1.324
H 2.246 -3.877 3.839
C -1.418 3.620 -0.565
H 0.906 -1.193 1.455
C 2.452 -2.591 0.855
C -1.173 -2.697 0.939

Structure: C=C[C@@H](COC)S/C=C/C1CCC1

31
C11H18OS
H -1.411 -1.848 1.545
C -1.764 -1.316 -0.494
H -3.105 -0.353 2.605
C -2.514 -2.852 -2.070
O -2.489 -2.507 -0.705
C -3.103 -0.562 1.541
H 2.808 1.548 -2.046
H -5.137 -0.098 1.327
C 2.214 1.382 0.139
H 4.025 0.853 -0.956
H 2.992 3.737 -0.828
H 0.891 -1.505 1.589
C 0.907 -0.500 1.183
C 2.045 0.023 0.711
C -4.227 -0.418 0.842
H -2.200 -0.486 -1.064
C 3.052 2.429 0.925
H -1.501 -2.990 -2.462
S -0.606 0.379 1.307
H -0.728 -1.440 -0.830
H 2.513 3.126 1.562
C -1.776 -0.983 0.984
C 3.207 1.571 -1.034
H -3.013 -2.079 -2.663
H -4.277 -0.635 -0.215
H 1.243 1.810 -0.115
H 3.828 1.934 1.509
H 2.937 -0.593 0.769
C 3.605 2.932 -0.426
H 4.651 3.224 -0.471
H -3.064 -3.784 -2.161

Structure: C=C[C@@H](COC)S/C=C\C1CCC1

44
C17H24FPS
H -0.681 1.179 3.936
C 0.096 -1.729 0.959
C -0.313 -1.074 -0.218
H 1.797 2.447 -0.586
C -1.692 -3.349 0.718
H 1.232 1.702 -2.869
H -1.504 0.629 -3.526
H -0.151 -0.463 -3.232
H 2.033 0.758 4.898
P 0.776 -0.695 3.453
H -2.224 -1.667 -2.886
H 3.083 -0.470 4.202
S -2.594 -4.767 1.251
C 1.073 3.005 -1.179
H 2.717 -1.689 0.335
C -0.317 0.719 3.018
C 1.240 -1.233 1.771
H -1.246 1.451 -1.137
C -0.970 0.082 -2.751
H 0.191 3.890 -3.535
C -0.602 -2.842 1.423
F -3.112 -0.233 -1.817
H 0.206 1.472 2.425
C 2.498 -1.280 1.313
C -1.412 -1.587 -0.910
H 1.342 -0.137 -1.203
H 1.593 3.856 -1.619
C 2.272 0.221 3.980
H 2.601 0.936 3.225
C 0.410 0.159 -0.706
H 3.336 -0.930 1.900
H -0.280 -3.314 2.342
C -0.404 1.007 -1.680
H -0.785 2.524 -4.052
H 0.309 3.394 -0.502
C -2.089 -2.715 -0.452
H -1.177 0.354 2.457
C -1.930 -0.916 -2.151
H -1.856 -5.010 2.338
C -0.405 3.050 -3.179
H -1.258 3.454 -2.631
H -2.940 -3.085 -1.011
H 0.711 0.747 0.159
C 0.431 2.152 -2.270

Structure: C=C(c1cc(S)cc2c1C[C@@H](C(C)C)C[C@@H]2F)P(C)C

27
C9H13N3O2
C -2.162 1.553 1.917
H 0.954 -3.124 0.087
H -0.010 -1.055 0.508
H 1.440 2.319 -0.578
C -0.380 -2.247 -2.126
N -0.340 2.449 2.982
C 0.721 1.502 -0.509
H 2.129 0.099 -1.325
H 1.549 -2.363 -2.647
H 2.381 -2.285 -0.531
C 1.302 -2.381 -0.629
O -0.347 -0.952 -1.524
O -3.458 1.201 1.993
C 0.564 -1.036 -0.423
H -1.101 -2.876 -1.597
C -1.476 1.339 0.717
H -3.741 1.424 2.888
C 0.361 2.271 1.875
H 2.117 0.144 0.439
N 0.935 -2.813 -1.980
N -1.625 2.080 3.002
H -0.671 -2.136 -3.166
C 1.479 0.172 -0.449
C -0.154 1.712 0.691
H 1.392 2.596 1.929
H -1.969 0.891 -0.133
H 0.111 1.515 -1.410

Structure: Oc1cc(CC[C@@H]2CNCO2)cnn1